## Calculated reaction thermochemistry (gas phase, 298.15 K, from a machine-learned potential, ±0.02 eV)

reaction	type	reaction enthalpy (eV)	ΔG (eV)
COC1CCCC1[N+](=O)[O-] + ClCl (chlorine) → COC1CCCC1(Cl)[N+](=O)[O-] + Cl (hydrogen chloride)	chlorination of a saturated carbon	-1.093	-1.074
COOC1CCCC1 + [H][H] (hydrogen) → CO (methanol) + OC1CCCC1 (hydroxycyclopentane)	reduction of the peroxide with hydrogen	-2.903	-3.052
COOC1CCCC1C + [H][H] (hydrogen) → CC1CCCC1O + CO (methanol)	reduction of the peroxide with hydrogen	-2.890	-3.053